## Calculated bonds broken and formed (gas phase, 298.15 K, bond dissociation enthalpies in kJ/mol, ±2 kJ/mol)

NCCNC(=O)OCS + methane (C) -> CCS + NCCNC(=O)O
Broken: C-O in NCCNC(=O)OCS 347.7, C-H in methane (C) 438.0
Formed: C-C in CCS 350.0, O-H in NCCNC(=O)O 458.5
ΔH = 785.7 - 808.5 = -22.8 kJ/mol

CCC(C)COC + hydrogen fluoride (F) -> CCC(F)COC + methane (C)
Broken: C-C in CCC(C)COC 373.1, F-H in hydrogen fluoride (F) 570.3
Formed: C-F in CCC(F)COC 481.3, C-H in methane (C) 438.0
ΔH = 943.4 - 919.3 = 24.1 kJ/mol

c1nnc2c(n1)CC(CCCc1cscn1)CCN2 + chlorine (ClCl) -> hydrogen chloride (Cl) + Clc1scnc1CCCC1CCNc2nncnc2C1
Broken: H-C in c1nnc2c(n1)CC(CCCc1cscn1)CCN2 496.2, Cl-Cl in chlorine (ClCl) 242.0
Formed: H-Cl in hydrogen chloride (Cl) 431.1, C-Cl in Clc1scnc1CCCC1CCNc2nncnc2C1 406.8
ΔH = 738.2 - 837.9 = -99.7 kJ/mol

CC(=O)SCC1CC1 + hydrogen sulfide (S) -> CC(=O)S + SCC1CC1
Broken: C-S in CC(=O)SCC1CC1 317.4, S-H in hydrogen sulfide (S) 380.5
Formed: C-S in CC(=O)S 310.1, S-H in SCC1CC1 365.4
ΔH = 697.9 - 675.5 = 22.4 kJ/mol